# Calculated conformers of N#C[C@](N)([SiH3])Cc1ccc(C(F)(F)F)cc1 (gas phase, atoms numbered as in the SMILES, hydrogens last, ±0.1 kcal/mol)

{"conformer": "1", "shape": "C2-C3-N4-H17 61°; C2-C3-C6-C7 -66°; C3-C6-C7-C8 -95°; C9-C10-C11-F12 -32°", "delta_e_kcal_per_mol": 0.00}
{"conformer": "2", "shape": "C2-C3-N4-H17 -55°; C2-C3-C6-C7 64°; C3-C6-C7-C8 -80°; C9-C10-C11-F12 -88°", "delta_e_kcal_per_mol": 0.81}
{"conformer": "3", "shape": "C2-C3-N4-H17 63°; C2-C3-C6-C7 -68°; C3-C6-C7-C8 -95°; C9-C10-C11-F12 -32°", "delta_e_kcal_per_mol": 1.88}
{"conformer": "4", "shape": "C2-C3-N4-H17 -64°; C2-C3-C6-C7 165°; C3-C6-C7-C8 -103°; C9-C10-C11-F12 -34°", "delta_e_kcal_per_mol": 1.96}
{"conformer": "5", "shape": "C2-C3-N4-H17 -175°; C2-C3-C6-C7 66°; C3-C6-C7-C8 -80°; C9-C10-C11-F12 150°", "delta_e_kcal_per_mol": 2.82}